Bonds broken and formed (calculated, gas phase, 298.15 K, bond dissociation enthalpies in kJ/mol, from a machine-learned potential, ±2 kJ/mol)

OCO[SiH2]c1ccc(Cl)cc1 + chloromethane (CCl) → CO[SiH2]c1ccc(Cl)cc1 + OCCl
Broken: O-C in OCO[SiH2]c1ccc(Cl)cc1 420.2, C-Cl in chloromethane (CCl) 349.7
Formed: O-C in CO[SiH2]c1ccc(Cl)cc1 394.4, C-Cl in OCCl 348.1
ΔH = 769.9 - 742.5 = 27.4 kJ/mol

CN(C)C(=O)CCC(=O)O + hydrogen sulfide (S) → methanethiol (CS) + CNC(=O)CCC(=O)O
Broken: C-N in CN(C)C(=O)CCC(=O)O 366.6, S-H in hydrogen sulfide (S) 380.5
Formed: C-S in methanethiol (CS) 311.1, N-H in CNC(=O)CCC(=O)O 446.0
ΔH = 747.1 - 757.1 = -10.0 kJ/mol